Conformers (computed, gas phase, atoms numbered as in the SMILES, hydrogens last, ±0.1 kcal/mol)

CSCCCc1ccc(C(F)(F)F)cc1

conformer: shape | relative energy (kcal/mol)
1: C1-S2-C3-C4 -65°; S2-C3-C4-C5 -59°; C3-C4-C5-C6 -61°; C4-C5-C6-C7 -77°; C8-C9-C10-F11 -33° | 0.00
2: C1-S2-C3-C4 179°; S2-C3-C4-C5 -62°; C3-C4-C5-C6 -59°; C4-C5-C6-C7 -79°; C8-C9-C10-F11 -105° | 0.13
3: C1-S2-C3-C4 -178°; S2-C3-C4-C5 -63°; C3-C4-C5-C6 -59°; C4-C5-C6-C7 -76°; C8-C9-C10-F11 -30° | 0.13
4: C1-S2-C3-C4 69°; S2-C3-C4-C5 63°; C3-C4-C5-C6 -180°; C4-C5-C6-C7 -91°; C8-C9-C10-F11 -154° | 0.78
5: C1-S2-C3-C4 66°; S2-C3-C4-C5 63°; C3-C4-C5-C6 -179°; C4-C5-C6-C7 -86°; C8-C9-C10-F11 42° | 0.81

CSCCCc1cccs1

1: C1-S2-C3-C4 67°; S2-C3-C4-C5 58°; C3-C4-C5-C6 57°; C4-C5-C6-C7 -104° | 0.00
2: C1-S2-C3-C4 -179°; S2-C3-C4-C5 63°; C3-C4-C5-C6 56°; C4-C5-C6-C7 -102° | 0.27
3: C1-S2-C3-C4 -69°; S2-C3-C4-C5 -60°; C3-C4-C5-C6 -59°; C4-C5-C6-C7 -74° | 0.61
4: C1-S2-C3-C4 -73°; S2-C3-C4-C5 176°; C3-C4-C5-C6 -63°; C4-C5-C6-C7 118° | 0.62
5: C1-S2-C3-C4 -69°; S2-C3-C4-C5 -178°; C3-C4-C5-C6 61°; C4-C5-C6-C7 -115° | 0.92

C[Si](C)(C)CCCC(N)=O

1: C1-Si2-C5-C6 60°; Si2-C5-C6-C7 177°; C5-C6-C7-C8 -66°; C6-C7-C8-N9 147°; C7-C8-N9-H26 5° | 0.00
2: C1-Si2-C5-C6 -178°; Si2-C5-C6-C7 -179°; C5-C6-C7-C8 -176°; C6-C7-C8-N9 -153°; C7-C8-N9-H26 -7° | 0.62
3: C1-Si2-C5-C6 -180°; Si2-C5-C6-C7 -180°; C5-C6-C7-C8 -180°; C6-C7-C8-N9 -180°; C7-C8-N9-H26 8° | 0.65
4: C1-Si2-C5-C6 44°; Si2-C5-C6-C7 68°; C5-C6-C7-C8 64°; C6-C7-C8-N9 -133°; C7-C8-N9-H26 10° | 1.00
5: C1-Si2-C5-C6 177°; Si2-C5-C6-C7 179°; C5-C6-C7-C8 -59°; C6-C7-C8-N9 -67°; C7-C8-N9-H26 -13° | 1.17

C[Si](C)(C)CCCCC(=O)O

1: C1-Si2-C5-C6 61°; Si2-C5-C6-C7 179°; C5-C6-C7-C8 180°; C6-C7-C8-C9 -70°; C7-C8-C9-O10 -13° | 0.00
2: C1-Si2-C5-C6 -180°; Si2-C5-C6-C7 180°; C5-C6-C7-C8 -180°; C6-C7-C8-C9 180°; C7-C8-C9-O10 0° | 0.28
3: C1-Si2-C5-C6 54°; Si2-C5-C6-C7 78°; C5-C6-C7-C8 -169°; C6-C7-C8-C9 72°; C7-C8-C9-O10 13° | 0.38
4: C1-Si2-C5-C6 -61°; Si2-C5-C6-C7 175°; C5-C6-C7-C8 63°; C6-C7-C8-C9 67°; C7-C8-C9-O10 19° | 0.48
5: C1-Si2-C5-C6 61°; Si2-C5-C6-C7 -176°; C5-C6-C7-C8 -64°; C6-C7-C8-C9 -177°; C7-C8-C9-O10 -4° | 0.69